## Isomers of C14H15F3O, calculated (gas phase, 298.15 K, machine-learned potential, ±0.012 eV)

isomer	enthalpy above the lowest of these (eV)
C=C(CO/C=C/CC)c1ccc(C(F)(F)F)cc1	0.044
C=C(CO/C=C\CC)c1ccc(C(F)(F)F)cc1	0.000